**Computed bond dissociation enthalpy by substituent (isolated molecules, 298.15 K, machine-learned potential, ±2 kJ/mol)**

{"substituent": "isopropyl", "molecule": "CC(C)c1cncc(O)c1", "product": "CC(C)c1[c]c(O)cnc1 + [H]", "bond_dissociation_enthalpy_kj_per_mol": 471}
{"substituent": "dimethylamino", "molecule": "CN(C)c1cncc(O)c1", "product": "CN(C)c1[c]c(O)cnc1 + [H]", "bond_dissociation_enthalpy_kj_per_mol": 471}
{"substituent": "carbamoyl", "molecule": "NC(=O)c1cncc(O)c1", "product": "NC(=O)c1[c]c(O)cnc1 + [H]", "bond_dissociation_enthalpy_kj_per_mol": 472}
{"substituent": "phenyl", "molecule": "Oc1cncc(-c2ccccc2)c1", "product": "Oc1[c]c(-c2ccccc2)cnc1 + [H]", "bond_dissociation_enthalpy_kj_per_mol": 474}
{"substituent": "methylthio", "molecule": "CSc1cncc(O)c1", "product": "CSc1[c]c(O)cnc1 + [H]", "bond_dissociation_enthalpy_kj_per_mol": 474}
{"substituent": "acetamido", "molecule": "CC(=O)Nc1cncc(O)c1", "product": "CC(=O)Nc1[c]c(O)cnc1 + [H]", "bond_dissociation_enthalpy_kj_per_mol": 474}
{"substituent": "benzyl", "molecule": "Oc1cncc(Cc2ccccc2)c1", "product": "Oc1[c]c(Cc2ccccc2)cnc1 + [H]", "bond_dissociation_enthalpy_kj_per_mol": 474}
{"substituent": "ethynyl", "molecule": "C#Cc1cncc(O)c1", "product": "C#Cc1[c]c(O)cnc1 + [H]", "bond_dissociation_enthalpy_kj_per_mol": 478}
{"substituent": "bromo", "molecule": "Oc1cncc(Br)c1", "product": "Oc1[c]c(Br)cnc1 + [H]", "bond_dissociation_enthalpy_kj_per_mol": 479}
{"substituent": "cyano", "molecule": "N#Cc1cncc(O)c1", "product": "N#Cc1[c]c(O)cnc1 + [H]", "bond_dissociation_enthalpy_kj_per_mol": 481}
{"substituent": "hydroxy", "molecule": "Oc1cncc(O)c1", "product": "Oc1[c]c(O)cnc1 + [H]", "bond_dissociation_enthalpy_kj_per_mol": 482}
{"substituent": "nitro", "molecule": "O=[N+]([O-])c1cncc(O)c1", "product": "O=[N+]([O-])c1[c]c(O)cnc1 + [H]", "bond_dissociation_enthalpy_kj_per_mol": 486}